Acidities of CC(=O)NC(C)(C)CN(C)C, calculated (isolated molecules, 298.15 K, ±0.5 kcal/mol)

ion formed	atom	deprotonation enthalpy (kcal/mol)
CC(=O)[N-]C(C)(C)CN(C)C	N	358.3
[CH2-]C(=O)NC(C)(C)CN(C)C	C	375.0